## Electron affinities of radicals, computed (isolated molecules, 298.15 K, ±0.5 kcal/mol)

radical: anion; electron affinity (kcal/mol)
CC[CH]C(=O)NCC: CC[CH-]C(=O)NCC; 31.1
CC[CH]C(=O)NC: CC[CH-]C(=O)NC; 31.3
C[CH]C(=O)NCN(C)C: C[CH-]C(=O)NCN(C)C; 32.7
C[CH]C(=O)NCc1ccccc1: C[CH-]C(=O)NCc1ccccc1; 34.5
CC[CH]C(=O)NCC(=O)OC: CC[CH-]C(=O)NCC(=O)OC; 35.6
C[CH]C(=O)NCSC: C[CH-]C(=O)NCSC; 37.1
CCCC(=O)N[CH]C(=O)OC: CCCC(=O)N[CH-]C(=O)OC; 38.0
C[CH]C(=O)NCO: C[CH-]C(=O)NCO; 38.7
CC[CH]C(=O)NCC(C)=O: CC[CH-]C(=O)NCC(C)=O; 39.0
CCCC(=O)N[CH]C#N: CCCC(=O)N[CH-]C#N; 39.1
C[CH]C(=O)NCNC(C)=O: C[CH-]C(=O)NCNC(C)=O; 39.6
CCCC(=O)N[CH]C(=O)O: CCCC(=O)N[CH-]C(=O)O; 40.8
CC[CH]C(=O)NCC#N: CC[CH-]C(=O)NCC#N; 43.8
[CH2]C(=O)NCNC(=O)CC: [CH2-]C(=O)NCNC(=O)CC; 45.1
[CH2]C(=O)CNC(=O)CCC: [CH2-]C(=O)CNC(=O)CCC; 54.4
CCC(=O)NC[O]: CCC(=O)NC[O-]; 58.4
CCCC(=O)[N]C: CCCC(=O)[N-]C; 60.4
CCCC(=O)[N]CC: CCCC(=O)[N-]CC; 61.5
CCC(=O)[N]CN(C)C: CCC(=O)[N-]CN(C)C; 63.0
CCC(=O)[N]CCc1ccccc1: CCC(=O)[N-]CCc1ccccc1; 64.9
CCC(=O)[N]Cc1ccccc1: CCC(=O)[N-]Cc1ccccc1; 66.0
CCCC(=O)[N]CC(=O)OC: CCCC(=O)[N-]CC(=O)OC; 66.9
CCC(=O)[N]CSC: CCC(=O)[N-]CSC; 67.2
CCC(=O)[N]CO: CCC(=O)[N-]CO; 68.8
CCCC(=O)[N]CC(C)=O: CCCC(=O)[N-]CC(C)=O; 72.1
CCC(=O)NC[N]C(C)=O: CCC(=O)NC[N-]C(C)=O; 73.1
CCC(=O)[N]CNC(C)=O: CCC(=O)[N-]CNC(C)=O; 73.4
CCCC(=O)[N]CC#N: CCCC(=O)[N-]CC#N; 77.7
CCCC(=O)[N]CC(=O)O: CCCC(=O)[N-]CC(=O)O; 85.4
CCCC(=O)NCC([O])=O: CCCC(=O)NCC(=O)[O-]; 93.1